Tautomeric equilibria (computed, gas phase, 298.15 K, ±0.02 eV)

| tautomer A | tautomer B | ΔH (A to B) (eV) | ΔG (A to B) (eV) |
| --- | --- | --- | --- |
| CC(=O)Oc1cncc(S)c1 | C=C(O)OC1=CN=CC(=S)C1 | 2.219 | 2.255 |
| CC(=O)Oc1cncc(S)c1 | C=C(O)Oc1cncc(S)c1 | 1.061 | 1.092 |
| CC(=O)Oc1cncc(S)c1 | CC(=O)OC1=CN=CC(=S)C1 | 1.115 | 1.130 |